Conformers, calculated (gas phase, atoms numbered as in the SMILES, hydrogens last, machine-learned potential, ±0.1 kcal/mol)

COC(=O)CN(C)C(=O)CO

| conformer | shape | energy above the lowest (kcal/mol) |
| --- | --- | --- |
| 1 | C1-O2-C3-O4 1°; O2-C3-C5-N6 178°; C3-C5-N6-C7 77°; C5-N6-C8-O9 -9°; N6-C8-C10-O11 176°; hydrogen bond O11-H···O9 1.96 Å | 0.00 |
| 2 | C1-O2-C3-O4 1°; O2-C3-C5-N6 -172°; C3-C5-N6-C7 78°; C5-N6-C8-O9 170°; N6-C8-C10-O11 -177°; hydrogen bond O11-H···O9 1.95 Å | 1.05 |
| 3 | C1-O2-C3-O4 2°; O2-C3-C5-N6 -3°; C3-C5-N6-C7 -80°; C5-N6-C8-O9 8°; N6-C8-C10-O11 -178°; hydrogen bond O11-H···O9 1.95 Å | 1.24 |
| 4 | C1-O2-C3-O4 1°; O2-C3-C5-N6 -9°; C3-C5-N6-C7 -80°; C5-N6-C8-O9 -170°; N6-C8-C10-O11 179°; hydrogen bond O11-H···O9 1.94 Å | 1.74 |

COC(=O)CN(C)C(=O)CP(C)C

| conformer | shape | energy above the lowest (kcal/mol) |
| --- | --- | --- |
| 1 | C1-O2-C3-O4 1°; O2-C3-C5-N6 173°; C3-C5-N6-C7 85°; C5-N6-C8-O9 -8°; N6-C8-C10-P11 -80° | 0.00 |
| 2 | C1-O2-C3-O4 -1°; O2-C3-C5-N6 -172°; C3-C5-N6-C7 -81°; C5-N6-C8-O9 10°; N6-C8-C10-P11 -75° | 0.26 |
| 3 | C1-O2-C3-O4 1°; O2-C3-C5-N6 176°; C3-C5-N6-C7 78°; C5-N6-C8-O9 -11°; N6-C8-C10-P11 95° | 0.92 |
| 4 | C1-O2-C3-O4 1°; O2-C3-C5-N6 -169°; C3-C5-N6-C7 82°; C5-N6-C8-O9 172°; N6-C8-C10-P11 -74° | 0.96 |
| 5 | C1-O2-C3-O4 6°; O2-C3-C5-N6 -5°; C3-C5-N6-C7 -75°; C5-N6-C8-O9 -163°; N6-C8-C10-P11 -82° | 1.54 |